Conformers, computed (isolated molecules, atoms numbered as in the SMILES, hydrogens last, machine-learned potential, ±0.4 kJ/mol)

CP(C)C[C@@H](N)C1CCC1:

conformer	shape	energy above the lowest (kJ/mol)
1	C1-P2-C4-C5 179°; P2-C4-C5-N6 65°; C4-C5-N6-H20 -49°; C4-C5-C7-C8 -170°	0.0
2	C1-P2-C4-C5 163°; P2-C4-C5-N6 -63°; C4-C5-N6-H20 62°; C4-C5-C7-C8 170°	0.4
3	C1-P2-C4-C5 98°; P2-C4-C5-N6 -54°; C4-C5-N6-H20 72°; C4-C5-C7-C8 171°	2.5
4	C1-P2-C4-C5 79°; P2-C4-C5-N6 68°; C4-C5-N6-H20 -174°; C4-C5-C7-C8 -50°	4.4
5	C1-P2-C4-C5 -171°; P2-C4-C5-N6 173°; C4-C5-N6-H20 62°; C4-C5-C7-C8 -177°	4.6

c1n[nH]c2c1[C@@H]1SCC[C@@H]1SC2:

conformer	shape	energy above the lowest (kJ/mol)
1	differs in other angles	0.0
2	differs in other angles	1.4
3	differs in other angles	8.7

N#C[C@@](N)(O)Cc1ccccc1:

conformer	shape	energy above the lowest (kJ/mol)
1	C2-C3-N4-H13 178°; C2-C3-O5-H15 70°; C2-C3-C6-C7 -67°; C3-C6-C7-C8 86°	0.0
2	C2-C3-N4-H13 48°; C2-C3-O5-H15 -163°; C2-C3-C6-C7 66°; C3-C6-C7-C8 -84°	2.0
3	C2-C3-N4-H13 179°; C2-C3-O5-H15 -63°; C2-C3-C6-C7 173°; C3-C6-C7-C8 -98°	4.4
4	C2-C3-N4-H13 61°; C2-C3-O5-H15 64°; C2-C3-C6-C7 -64°; C3-C6-C7-C8 89°	7.2